Enthalpies of homolysis (calculated, gas phase, 298.15 K, ±0.03 eV)

CC(C)(C)c1ccc2cc(C=O)oc2c1

bond  radicals formed                                       enthalpy of homolysis (eV)
C-C   methyl radical ([CH3]) + C[C](C)c1ccc2cc(C=O)oc2c1    3.238
C-H   CC(C)(C)c1ccc2cc([C]=O)oc2c1 + hydrogen atom ([H])    3.957
C-C   tert-butyl radical (C[C](C)C) + O=Cc1cc2cc[c]cc2o1    4.298
C-H   [CH2]C(C)(C)c1ccc2cc(C=O)oc2c1 + hydrogen atom ([H])  4.426
C-C   CC(C)(C)c1ccc2c[c]oc2c1 + formyl radical ([CH]=O)     4.577
C-H   CC(C)(C)c1[c]cc2cc(C=O)oc2c1 + hydrogen atom ([H])    4.856
C-H   CC(C)(C)c1c[c]c2cc(C=O)oc2c1 + hydrogen atom ([H])    4.922
C-H   CC(C)(C)c1[c]c2oc(C=O)cc2cc1 + hydrogen atom ([H])    4.945
C-H   CC(C)(C)c1ccc2[c]c(C=O)oc2c1 + hydrogen atom ([H])    5.231

CC(C)(C)c1ccc2cc(CN)oc2c1

bond  radicals formed                                       enthalpy of homolysis (eV)
C-N   [CH2]c1cc2ccc(C(C)(C)C)cc2o1 + amino radical ([NH2])  3.025
C-C   methyl radical ([CH3]) + C[C](C)c1ccc2cc(CN)oc2c1     3.272
C-H   CC(C)(C)c1ccc2cc([CH]N)oc2c1 + hydrogen atom ([H])    3.471
C-C   tert-butyl radical (C[C](C)C) + NCc1cc2cc[c]cc2o1     4.276
N-H   CC(C)(C)c1ccc2cc(C[NH])oc2c1 + hydrogen atom ([H])    4.380
C-H   [CH2]C(C)(C)c1ccc2cc(CN)oc2c1 + hydrogen atom ([H])   4.441
C-C   CC(C)(C)c1ccc2c[c]oc2c1 + [CH2]N                      4.551
C-H   CC(C)(C)c1[c]cc2cc(CN)oc2c1 + hydrogen atom ([H])     4.848
C-H   CC(C)(C)c1c[c]c2cc(CN)oc2c1 + hydrogen atom ([H])     4.901
C-H   CC(C)(C)c1[c]c2oc(CN)cc2cc1 + hydrogen atom ([H])     4.927
C-H   CC(C)(C)c1ccc2[c]c(CN)oc2c1 + hydrogen atom ([H])     5.200

CC(C)(C)c1ccc2cc(CO)oc2c1

bond  radicals formed                                         enthalpy of homolysis (eV)
C-C   methyl radical ([CH3]) + C[C](C)c1ccc2cc(CO)oc2c1       3.272
C-O   [CH2]c1cc2ccc(C(C)(C)C)cc2o1 + hydroxyl radical ([OH])  3.338
C-H   CC(C)(C)c1ccc2cc([CH]O)oc2c1 + hydrogen atom ([H])      3.582
C-C   tert-butyl radical (C[C](C)C) + OCc1cc2cc[c]cc2o1       4.281
C-H   [CH2]C(C)(C)c1ccc2cc(CO)oc2c1 + hydrogen atom ([H])     4.425
O-H   CC(C)(C)c1ccc2cc(C[O])oc2c1 + hydrogen atom ([H])       4.599
C-C   CC(C)(C)c1ccc2c[c]oc2c1 + [CH2]O                        4.679
C-H   CC(C)(C)c1[c]cc2cc(CO)oc2c1 + hydrogen atom ([H])       4.851
C-H   CC(C)(C)c1c[c]c2cc(CO)oc2c1 + hydrogen atom ([H])       4.907
C-H   CC(C)(C)c1[c]c2oc(CO)cc2cc1 + hydrogen atom ([H])       4.930
C-H   CC(C)(C)c1ccc2[c]c(CO)oc2c1 + hydrogen atom ([H])       5.209

CC(C)(C)c1ccc2cc(F)oc2c1

bond  radicals formed                                     enthalpy of homolysis (eV)
C-C   methyl radical ([CH3]) + C[C](C)c1ccc2cc(F)oc2c1    3.277
C-C   tert-butyl radical (C[C](C)C) + Fc1cc2cc[c]cc2o1    4.287
C-H   [CH2]C(C)(C)c1ccc2cc(F)oc2c1 + hydrogen atom ([H])  4.434
C-H   CC(C)(C)c1[c]cc2cc(F)oc2c1 + hydrogen atom ([H])    4.851
C-H   CC(C)(C)c1c[c]c2cc(F)oc2c1 + hydrogen atom ([H])    4.916
C-H   CC(C)(C)c1[c]c2oc(F)cc2cc1 + hydrogen atom ([H])    4.943
C-H   CC(C)(C)c1ccc2[c]c(F)oc2c1 + hydrogen atom ([H])    5.289
C-F   CC(C)(C)c1ccc2c[c]oc2c1 + fluorine atom ([F])       5.692